# Enthalpies of homolysis (calculated, gas phase, 298.15 K, machine-learned potential, ±0.6 kcal/mol)

## CC(=O)OC1CCN(c2ccccc2)C1

bond: radicals formed; enthalpy of homolysis (kcal/mol)
C-C: methyl radical ([CH3]) + O=[C]OC1CCN(c2ccccc2)C1; 94.5
C-O: acetyl radical (C[C]=O) + [O]C1CCN(c2ccccc2)C1; 100.4
C-O: CC([O])=O + [CH]1CCN(c2ccccc2)C1; 89.2
C-N: CC(=O)OC1CC[N]C1 + phenyl radical ([c]1ccccc1); 96.0
C-H: [CH2]C(=O)OC1CCN(c2ccccc2)C1 + hydrogen atom ([H]); 98.5
C-H: CC(=O)O[C]1CCN(c2ccccc2)C1 + hydrogen atom ([H]); 99.4
C-H: CC(=O)OC1[CH]CN(c2ccccc2)C1 + hydrogen atom ([H]); 99.7
C-H: CC(=O)OC1C[CH]N(c2ccccc2)C1 + hydrogen atom ([H]); 90.2
C-H: CC(=O)OC1CCN(c2[c]cccc2)C1 + hydrogen atom ([H]); 112.6
C-H: CC(=O)OC1CCN(c2c[c]ccc2)C1 + hydrogen atom ([H]); 112.2
C-H: CC(=O)OC1CCN(c2cc[c]cc2)C1 + hydrogen atom ([H]); 113.8
C-H: CC(=O)OC1[CH]N(c2ccccc2)CC1 + hydrogen atom ([H]); 88.0

## CC(=O)ON1CCC(C(C)=O)C1

C-C: methyl radical ([CH3]) + CC(=O)C1CCN(O[C]=O)C1; 91.2
C-O: acetyl radical (C[C]=O) + CC(=O)C1CCN([O])C1; 65.6
N-O: CC([O])=O + CC(=O)C1CC[N]C1; 51.9
C-C: CC(=O)ON1C[CH]CC1 + acetyl radical (C[C]=O); 81.3
C-C: CC(=O)ON1CCC([C]=O)C1 + methyl radical ([CH3]); 85.1
C-H: [CH2]C(=O)ON1CCC(C(C)=O)C1 + hydrogen atom ([H]); 98.4
C-H: CC(=O)ON1[CH]CC(C(C)=O)C1 + hydrogen atom ([H]); 93.6
C-H: CC(=O)ON1C[CH]C(C(C)=O)C1 + hydrogen atom ([H]); 98.3
C-H: CC(=O)ON1CC[C](C(C)=O)C1 + hydrogen atom ([H]); 88.5
C-H: [CH2]C(=O)C1CCN(OC(C)=O)C1 + hydrogen atom ([H]); 96.1
C-H: CC(=O)ON1[CH]C(C(C)=O)CC1 + hydrogen atom ([H]); 92.4

## CC(=O)ON1CCC(C(F)(F)F)C1

C-C: methyl radical ([CH3]) + O=[C]ON1CCC(C(F)(F)F)C1; 91.4
C-O: acetyl radical (C[C]=O) + [O]N1CCC(C(F)(F)F)C1; 66.1
N-O: CC([O])=O + FC(F)(F)C1CC[N]C1; 51.7
C-C: CC(=O)ON1C[CH]CC1 + F[C](F)F; 99.1
C-F: CC(=O)ON1CCC([C](F)F)C1 + fluorine atom ([F]); 127.7
C-H: [CH2]C(=O)ON1CCC(C(F)(F)F)C1 + hydrogen atom ([H]); 98.4
C-H: CC(=O)ON1[CH]CC(C(F)(F)F)C1 + hydrogen atom ([H]); 94.3
C-H: CC(=O)ON1C[CH]C(C(F)(F)F)C1 + hydrogen atom ([H]); 99.2
C-H: CC(=O)ON1CC[C](C(F)(F)F)C1 + hydrogen atom ([H]); 99.7
C-H: CC(=O)ON1[CH]C(C(F)(F)F)CC1 + hydrogen atom ([H]); 94.2

## CC(=O)ON1CCC(C(N)=O)C1

C-C: methyl radical ([CH3]) + NC(=O)C1CCN(O[C]=O)C1; 93.0
C-O: acetyl radical (C[C]=O) + NC(=O)C1CCN([O])C1; 67.9
N-O: CC([O])=O + NC(=O)C1CC[N]C1; 53.7
C-C: CC(=O)ON1C[CH]CC1 + N[C]=O; 87.7
C-N: CC(=O)ON1CCC([C]=O)C1 + amino radical ([NH2]); 101.9
C-H: [CH2]C(=O)ON1CCC(C(N)=O)C1 + hydrogen atom ([H]); 98.5
C-H: CC(=O)ON1[CH]CC(C(N)=O)C1 + hydrogen atom ([H]); 94.2
C-H: CC(=O)ON1C[CH]C(C(N)=O)C1 + hydrogen atom ([H]); 98.1
C-H: CC(=O)ON1CC[C](C(N)=O)C1 + hydrogen atom ([H]); 94.2
N-H: CC(=O)ON1CCC(C([NH])=O)C1 + hydrogen atom ([H]); 114.6
C-H: CC(=O)ON1[CH]C(C(N)=O)CC1 + hydrogen atom ([H]); 96.0